Enthalpies of homolysis, computed (isolated molecules, 298.15 K, ±0.02 eV):

C=Cc1cc(C(=O)O)no1:

{"bond": "C-C", "radicals_formed": "[CH]=C + O=C(O)c1c[c]on1", "enthalpy_of_homolysis_ev": 5.457}
{"bond": "C-C", "radicals_formed": "C=Cc1c[c]no1 + O=[C]O", "enthalpy_of_homolysis_ev": 4.652}
{"bond": "C-O", "radicals_formed": "C=Cc1cc([C]=O)no1 + [OH]", "enthalpy_of_homolysis_ev": 4.764}
{"bond": "C-H", "radicals_formed": "[CH]=Cc1cc(C(=O)O)no1 + [H]", "enthalpy_of_homolysis_ev": 4.908}
{"bond": "C-H", "radicals_formed": "C=[C]c1cc(C(=O)O)no1 + [H]", "enthalpy_of_homolysis_ev": 4.602}
{"bond": "C-H", "radicals_formed": "C=Cc1[c]c(C(=O)O)no1 + [H]", "enthalpy_of_homolysis_ev": 5.345}
{"bond": "O-H", "radicals_formed": "C=Cc1cc(C([O])=O)no1 + [H]", "enthalpy_of_homolysis_ev": 4.839}

CC(=O)OCN=C=S:

{"bond": "C-C", "radicals_formed": "[CH3] + O=[C]OCN=C=S", "enthalpy_of_homolysis_ev": 4.171}
{"bond": "C-O", "radicals_formed": "C[C]=O + [O]CN=C=S", "enthalpy_of_homolysis_ev": 4.261}
{"bond": "C-O", "radicals_formed": "CC([O])=O + [CH2]N=C=S", "enthalpy_of_homolysis_ev": 3.424}
{"bond": "C-N", "radicals_formed": "[CH2]OC(C)=O + [N]=C=S", "enthalpy_of_homolysis_ev": 3.158}
{"bond": "C-H", "radicals_formed": "[CH2]C(=O)OCN=C=S + [H]", "enthalpy_of_homolysis_ev": 4.278}
{"bond": "C-H", "radicals_formed": "CC(=O)O[CH]N=C=S + [H]", "enthalpy_of_homolysis_ev": 3.914}

C=Cc1cnccc1N:

{"bond": "C-C", "radicals_formed": "[CH]=C + Nc1[c]cncc1", "enthalpy_of_homolysis_ev": 5.046}
{"bond": "C-N", "radicals_formed": "C=Cc1[c]ccnc1 + [NH2]", "enthalpy_of_homolysis_ev": 4.553}
{"bond": "C-H", "radicals_formed": "[CH]=Cc1cnccc1N + [H]", "enthalpy_of_homolysis_ev": 4.830}
{"bond": "C-H", "radicals_formed": "C=[C]c1cnccc1N + [H]", "enthalpy_of_homolysis_ev": 4.393}
{"bond": "C-H", "radicals_formed": "C=Cc1[c]nccc1N + [H]", "enthalpy_of_homolysis_ev": 4.636}
{"bond": "C-H", "radicals_formed": "C=Cc1cn[c]cc1N + [H]", "enthalpy_of_homolysis_ev": 4.656}
{"bond": "C-H", "radicals_formed": "C=Cc1cnc[c]c1N + [H]", "enthalpy_of_homolysis_ev": 4.925}
{"bond": "N-H", "radicals_formed": "C=Cc1cnccc1[NH] + [H]", "enthalpy_of_homolysis_ev": 4.084}

CC(C)C1CC(F)OC1=O:

{"bond": "C-C", "radicals_formed": "[CH3] + C[CH]C1CC(F)OC1=O", "enthalpy_of_homolysis_ev": 3.855}
{"bond": "C-C", "radicals_formed": "C[CH]C + O=C1[CH]CC(F)O1", "enthalpy_of_homolysis_ev": 3.636}
{"bond": "C-F", "radicals_formed": "CC(C)C1C[CH]OC1=O + [F]", "enthalpy_of_homolysis_ev": 5.113}
{"bond": "C-H", "radicals_formed": "[CH2]C(C)C1CC(F)OC1=O + [H]", "enthalpy_of_homolysis_ev": 4.393}
{"bond": "C-H", "radicals_formed": "C[C](C)C1CC(F)OC1=O + [H]", "enthalpy_of_homolysis_ev": 4.207}
{"bond": "C-H", "radicals_formed": "CC(C)[C]1CC(F)OC1=O + [H]", "enthalpy_of_homolysis_ev": 3.981}
{"bond": "C-H", "radicals_formed": "CC(C)C1[CH]C(F)OC1=O + [H]", "enthalpy_of_homolysis_ev": 4.359}
{"bond": "C-H", "radicals_formed": "CC(C)C1C[C](F)OC1=O + [H]", "enthalpy_of_homolysis_ev": 4.413}